Reaction enthalpies from bond strengths, computed (isolated molecules, 298.15 K, bond dissociation enthalpies in kJ/mol, ±2 kJ/mol)

COP(=O)(O)OCCCO + ammonia (N) -> NCO + CCOP(=O)(O)OC
Broken: C-C in COP(=O)(O)OCCCO 387.1, N-H in ammonia (N) 448.6
Formed: C-N in NCO 368.7, C-H in CCOP(=O)(O)OC 430.8
ΔH = 835.7 - 799.5 = 36.2 kJ/mol

CSCC=CCF + bromine (BrBr) -> FCBr + CSCC=CBr
Broken: C-C in CSCC=CCF 429.8, Br-Br in bromine (BrBr) 192.5
Formed: C-Br in FCBr 291.9, C-Br in CSCC=CBr 339.8
ΔH = 622.3 - 631.7 = -9.4 kJ/mol